## Computed conformers (gas phase, atoms numbered as in the SMILES, hydrogens last, ±0.4 kJ/mol)

### NCOC[C@]12C[C@@H](/N=N/c3cnccn3)CC[C@@H]1COS2

| conformer | shape | ΔE (kJ/mol) |
| --- | --- | --- |
| 1 | H22-N1-C2-O3 -60°; N1-C2-O3-C4 -178°; C2-O3-C4-C5 -176°; O3-C4-C5-C6 -48°; C6-C7-N8-N9 -117°; C4 on C5 axial; S21 on C5 equatorial; N8 on C7 equatorial; C19 on C18 equatorial | 0.00 |
| 2 | H22-N1-C2-O3 -60°; N1-C2-O3-C4 -179°; C2-O3-C4-C5 -173°; O3-C4-C5-C6 -49°; C6-C7-N8-N9 -123°; C4 on C5 axial; S21 on C5 equatorial; N8 on C7 equatorial; C19 on C18 equatorial | 0.07 |
| 3 | H22-N1-C2-O3 -68°; N1-C2-O3-C4 74°; C2-O3-C4-C5 -155°; O3-C4-C5-C6 -51°; C6-C7-N8-N9 -131°; C4 on C5 axial; S21 on C5 equatorial; N8 on C7 equatorial; C19 on C18 equatorial | 0.18 |
| 4 | H22-N1-C2-O3 57°; N1-C2-O3-C4 -163°; C2-O3-C4-C5 -78°; O3-C4-C5-C6 -38°; C6-C7-N8-N9 -123°; C4 on C5 axial; S21 on C5 equatorial; N8 on C7 equatorial; C19 on C18 equatorial | 5.46 |
| 5 | H22-N1-C2-O3 57°; N1-C2-O3-C4 -162°; C2-O3-C4-C5 -78°; O3-C4-C5-C6 -38°; C6-C7-N8-N9 -131°; C4 on C5 axial; S21 on C5 equatorial; N8 on C7 equatorial; C19 on C18 equatorial | 5.62 |

### N#CCc1cccc(CCc2ccccc2)c1

| conformer | shape | ΔE (kJ/mol) |
| --- | --- | --- |
| 1 | C2-C3-C4-C5 -4°; C7-C8-C9-C10 -89°; C8-C9-C10-C11 -62°; C9-C10-C11-C12 -79° | 0.00 |
| 2 | C2-C3-C4-C5 161°; C7-C8-C9-C10 -94°; C8-C9-C10-C11 63°; C9-C10-C11-C12 -96° | 1.84 |
| 3 | C2-C3-C4-C5 161°; C7-C8-C9-C10 -99°; C8-C9-C10-C11 62°; C9-C10-C11-C12 -94° | 1.86 |
| 4 | C2-C3-C4-C5 -93°; C7-C8-C9-C10 -88°; C8-C9-C10-C11 -62°; C9-C10-C11-C12 -81° | 2.94 |
| 5 | C2-C3-C4-C5 35°; C7-C8-C9-C10 -95°; C8-C9-C10-C11 63°; C9-C10-C11-C12 -92° | 3.38 |